# Computed conformers (isolated molecules, atoms numbered as in the SMILES, hydrogens last, machine-learned potential, ±0.1 kcal/mol)

## Nc1ccc([C@@](N)(O)COC(F)(F)F)cc1

conformer	shape	ΔE (kcal/mol)
1	H17-N1-C2-C3 -26°; C4-C5-C6-N7 -143°; C5-C6-N7-H21 64°; C5-C6-O8-H23 171°; C5-C6-C9-O10 -177°	0.00
2	H17-N1-C2-C3 -26°; C4-C5-C6-N7 53°; C5-C6-N7-H21 49°; C5-C6-O8-H23 75°; C5-C6-C9-O10 -69°; hydrogen bond O8-H···O10 2.20 Å	1.35
3	H17-N1-C2-C3 26°; C4-C5-C6-N7 27°; C5-C6-N7-H21 180°; C5-C6-O8-H23 -57°; C5-C6-C9-O10 175°	1.43
4	H17-N1-C2-C3 26°; C4-C5-C6-N7 -141°; C5-C6-N7-H21 36°; C5-C6-O8-H23 -155°; C5-C6-C9-O10 66°	2.32
5	H17-N1-C2-C3 -26°; C4-C5-C6-N7 -155°; C5-C6-N7-H21 51°; C5-C6-O8-H23 -47°; C5-C6-C9-O10 -60°	2.40

## Nc1ccc(C[C@@](N)(O)B(O)O)cc1

conformer	shape	ΔE (kcal/mol)
1	H15-N1-C2-C3 -26°; C4-C5-C6-C7 90°; C5-C6-C7-N8 -63°; C6-C7-N8-H21 55°; C6-C7-O9-H23 -51°; hydrogen bond O12-H···O9 2.22 Å	0.00
2	H15-N1-C2-C3 26°; C4-C5-C6-C7 96°; C5-C6-C7-N8 72°; C6-C7-N8-H21 170°; C6-C7-O9-H23 87°	1.67
3	H15-N1-C2-C3 -157°; C4-C5-C6-C7 -85°; C5-C6-C7-N8 62°; C6-C7-N8-H21 -53°; C6-C7-O9-H23 -76°; hydrogen bond O12-H···O9 2.08 Å	3.18
4	H15-N1-C2-C3 -156°; C4-C5-C6-C7 79°; C5-C6-C7-N8 176°; C6-C7-N8-H21 170°; C6-C7-O9-H23 120°; hydrogen bond O9-H···O12 2.12 Å	9.73